Computed proton affinities of COC(=O)c1cccc(NCCl)c1 (isolated molecules, 298.15 K, from a machine-learned potential, ±0.6 kcal/mol)

ion formed: atom; proton affinity (kcal/mol)
- COC(=O)c1cccc([NH2+]CCl)c1: N; 206.9
- COC(=[OH+])c1cccc(NCCl)c1: O; 205.1
- C[OH+]C(=O)c1cccc(NCCl)c1: O; 184.4